**Reaction enthalpies from bond strengths (calculated, isolated molecules, 298.15 K, bond dissociation enthalpies in kcal/mol, from a machine-learned potential, ±0.6 kcal/mol)**

COC(=O)c1cccc2cc(C=O)[nH]c12 + hydrogen chloride (Cl) -> COC(=O)Cl + O=Cc1cc2ccccc2[nH]1
Broken: C-C in COC(=O)c1cccc2cc(C=O)[nH]c12 112.3, Cl-H in hydrogen chloride (Cl) 103.0
Formed: C-Cl in COC(=O)Cl 86.0, C-H in O=Cc1cc2ccccc2[nH]1 114.0
ΔH = 215.3 - 200.0 = 15.3 kcal/mol

COC(=O)c1cccc2cc(N(C)C)[nH]c12 + chlorine (ClCl) -> CN(C)c1cc2cccc(C(=O)OCCl)c2[nH]1 + hydrogen chloride (Cl)
Broken: C-H in COC(=O)c1cccc2cc(N(C)C)[nH]c12 99.0, Cl-Cl in chlorine (ClCl) 57.8
Formed: C-Cl in CN(C)c1cc2cccc(C(=O)OCCl)c2[nH]1 82.2, H-Cl in hydrogen chloride (Cl) 103.0
ΔH = 156.8 - 185.2 = -28.4 kcal/mol

COC(=O)c1cccc2cc(SC)[nH]c12 + water (O) -> methanol (CO) + CSc1cc2cccc(C(=O)O)c2[nH]1
Broken: C-O in COC(=O)c1cccc2cc(SC)[nH]c12 89.4, O-H in water (O) 118.6
Formed: C-O in methanol (CO) 91.8, O-H in CSc1cc2cccc(C(=O)O)c2[nH]1 111.3
ΔH = 208.0 - 203.1 = 4.9 kcal/mol